## Computed tautomeric equilibria (isolated molecules, 298.15 K, ±0.4 kcal/mol)

tautomer A	tautomer B	ΔH (A to B) (kcal/mol)	ΔG (A to B) (kcal/mol)
O=CCCOC(F)(F)F	OC=CCOC(F)(F)F	8.3	8.8
CC(=O)NCSCCl	C=C(O)NCSCCl	24.8	25.0
CC(=O)NCSCCl	CC(O)=NCSCCl	13.9	13.7
CC1CC(Br)OC1=O	CC1=C(O)OC(Br)C1	22.8	22.2
CN(C)CC(N)N=O	CN(C)CC(N)=NO	-26.2	-26.0
CN(C)CC(N)N=O	CN(C)CC(=N)NO	-15.4	-15.1
C=NOC(=O)CC1CC1	C=NOC(O)=CC1CC1	20.5	20.3
CC(=O)CN=CCO	CC(O)=CN=CCO	1.8	2.4
CC(=O)CN=CCO	C=C(O)CN=CCO	10.9	11.4
O=C=CC=C[SiH3]	OC#CC=C[SiH3]	32.2	31.4
C=COC(=O)CC(C)=O	C=COC(=O)C=C(C)O	-3.5	-2.1
C=COC(=O)CC(C)=O	C=COC(=O)CC(=C)O	9.6	10.8
C=COC(=O)CC(C)=O	C=COC(O)=CC(=C)O	28.3	29.1
CC(=O)c1nc(C)cs1	C=C(O)c1nc(C)cs1	9.4	10.3
C#CCCC(=N)C(C)C	C#CCC=C(N)C(C)C	2.7	2.8
C#CCCC(=N)C(C)C	C#CCCC(N)=C(C)C	3.1	2.5
O=Cc1ncnc(S)n1	O=Cc1nc[nH]c(=S)n1	5.2	5.3
O=Cc1ncnc(S)n1	O=Cc1ncnc(=S)[nH]1	2.6	2.9
O=Cc1ncnc(S)n1	O=Cc1nc(=S)nc[nH]1	9.4	9.5
C#CCCCOC(C)=O	C#CCCCOC(=C)O	25.7	26.3